Calculated isomers (isolated molecules, 298.15 K, ±0.9 kJ/mol)

C8H9F3O3:

isomer: enthalpy above the lowest of these (kJ/mol)
COC(=O)/C(=C/OC(F)(F)F)C1CC1: 0.0
COC(=O)/C(=C\OC(F)(F)F)C1CC1: 15.6

C4H10N2S:

CN(/C=C\N)CS: 0.0
CN(/C=C/N)CS: 9.0